**Bond dissociation enthalpies (calculated, gas phase, 298.15 K, some bonds left out, machine-learned potential, ±2 kJ/mol)**

**CCC(C)N[N+](=O)[O-]**

bond: radicals formed; bond dissociation enthalpy (kJ/mol)
- N-N: CCC(C)[NH] + O=[N+][O-]; 214
- C-C: ethyl radical, [CH2]C + C[CH]N[N+](=O)[O-]; 350
- C-C: CC[CH]N[N+](=O)[O-] + methyl radical, [CH3]; 355
- C-C: methyl radical, [CH3] + [CH2]C(C)N[N+](=O)[O-]; 378
- C-N: C[CH]CC + [NH][N+](=O)[O-]; 383
- C-H: CC[C](C)N[N+](=O)[O-] + hydrogen atom, [H]; 401
- C-H: C[CH]C(C)N[N+](=O)[O-] + hydrogen atom, [H]; 417
- N-H: CCC(C)[N][N+](=O)[O-] + hydrogen atom, [H]; 418
- C-H: [CH2]CC(C)N[N+](=O)[O-] + hydrogen atom, [H]; 424
- C-H: [CH2]C(CC)N[N+](=O)[O-] + hydrogen atom, [H]; 430

**CCC(C)OOC**

- O-O: CCC(C)[O] + methoxy radical, C[O]; 165
- C-O: CCC(C)O[O] + methyl radical, [CH3]; 276
- C-O: C[CH]CC + CO[O]; 294
- C-C: methyl radical, [CH3] + [CH2]C(C)OOC; 379
- C-H: C[CH]C(C)OOC + hydrogen atom, [H]; 416
- C-H: [CH2]CC(C)OOC + hydrogen atom, [H]; 424
- C-H: [CH2]C(CC)OOC + hydrogen atom, [H]; 431

**CCC(C)OP(=O)(O)O**

- C-C: ethyl radical, [CH2]C + C[CH]OP(=O)(O)O; 376
- C-C: CC[CH]OP(=O)(O)O + methyl radical, [CH3]; 382
- C-C: methyl radical, [CH3] + [CH2]C(C)OP(=O)(O)O; 384
- C-O: C[CH]CC + [O]P(=O)(O)O; 401
- C-H: CC[C](C)OP(=O)(O)O + hydrogen atom, [H]; 411
- C-H: C[CH]C(C)OP(=O)(O)O + hydrogen atom, [H]; 418
- C-H: [CH2]CC(C)OP(=O)(O)O + hydrogen atom, [H]; 426
- C-H: [CH2]C(CC)OP(=O)(O)O + hydrogen atom, [H]; 432
- O-H: CCC(C)OP([O])(=O)O + hydrogen atom, [H]; 476
- O-P: CCC(C)[O] + O=[P](O)O; 481
- O-P: CCC(C)O[P](=O)O + hydroxyl radical, [OH]; 516

**CCC(C)OS(=O)(=O)O**

- O-S: CCC(C)[O] + O=[S](=O)O; 364
- C-C: ethyl radical, [CH2]C + C[CH]OS(=O)(=O)O; 381
- C-C: methyl radical, [CH3] + [CH2]C(C)OS(=O)(=O)O; 383
- C-C: CC[CH]OS(=O)(=O)O + methyl radical, [CH3]; 387
- O-S: CCC(C)O[S](=O)=O + hydroxyl radical, [OH]; 389
- C-O: C[CH]CC + [O]S(=O)(=O)O; 389
- C-H: C[CH]C(C)OS(=O)(=O)O + hydrogen atom, [H]; 417
- C-H: CC[C](C)OS(=O)(=O)O + hydrogen atom, [H]; 419
- C-H: [CH2]CC(C)OS(=O)(=O)O + hydrogen atom, [H]; 428
- C-H: [CH2]C(CC)OS(=O)(=O)O + hydrogen atom, [H]; 432
- O-H: CCC(C)OS([O])(=O)=O + hydrogen atom, [H]; 455